# Computed conformers (isolated molecules, atoms numbered as in the SMILES, hydrogens last, machine-learned potential, ±0.1 kcal/mol)

## Cc1cccc(C(=O)OCN(C)C)c1

conformer,shape,ΔE (kcal/mol)
1,C5-C6-C7-O8 178°; C6-C7-O9-C10 178°; C7-O9-C10-N11 -99°; O9-C10-N11-C12 -61°,0.00
2,C5-C6-C7-O8 2°; C6-C7-O9-C10 -175°; C7-O9-C10-N11 100°; O9-C10-N11-C12 -68°,0.09
3,C5-C6-C7-O8 -180°; C6-C7-O9-C10 -180°; C7-O9-C10-N11 -180°; O9-C10-N11-C12 -65°,0.36
4,C5-C6-C7-O8 0°; C6-C7-O9-C10 180°; C7-O9-C10-N11 -180°; O9-C10-N11-C12 -65°,0.42
5,C5-C6-C7-O8 -177°; C6-C7-O9-C10 178°; C7-O9-C10-N11 -179°; O9-C10-N11-C12 69°,3.39

## Cc1cccc(C(=O)OCN)c1

conformer,shape,ΔE (kcal/mol)
1,C5-C6-C7-O8 -180°; C6-C7-O9-C10 -180°; C7-O9-C10-N11 180°; O9-C10-N11-H21 -61°,0.00
2,C5-C6-C7-O8 180°; C6-C7-O9-C10 -180°; C7-O9-C10-N11 180°; O9-C10-N11-H21 -61°,0.01
3,C5-C6-C7-O8 0°; C6-C7-O9-C10 -180°; C7-O9-C10-N11 179°; O9-C10-N11-H21 -61°,0.09
4,C5-C6-C7-O8 -180°; C6-C7-O9-C10 180°; C7-O9-C10-N11 -180°; O9-C10-N11-H21 116°,3.28